# Reaction thermochemistry, computed (isolated molecules, 298.15 K, from a machine-learned potential, ±3 kJ/mol)

reaction	type	reaction enthalpy (kJ/mol)	Gibbs energy of reaction (kJ/mol)
C=CCOC=O + bromine, BrBr → O=COCC(Br)CBr	addition of bromine to the C=C bond	-122	-74
C1CCC2CCCC3CNCCC23CC1 + chlorine, ClCl → ClC1CCCC2CCCC3CNCCC23C1 + hydrogen chloride, Cl	chlorination of a saturated carbon	-118	-116
CS(=O)(=O)CC(=O)OCC=O + hydrogen, [H][H] → CS(=O)(=O)CC(=O)OCCO	hydrogenation of the C=O bond	-95	-56
CC(=O)Nc1cc(Cl)ncc1C(=O)Cl + water, O → acetic acid, CC(=O)O + Nc1cc(Cl)ncc1C(=O)Cl	hydrolysis of the C(=O)-N bond	-8	-16